## Calculated reaction enthalpies from bond strengths (gas phase, 298.15 K, bond dissociation enthalpies in kcal/mol, ±0.5 kcal/mol)

CCCNCC=O + Br → CCCNCBr + C=O; broken C-C in CCCNCC=O 75.9, Br-H in Br 87.2; formed C-Br in CCCNCBr 68.8, C-H in C=O 88.1; ΔH 163.1 - 156.9 = 6.2 kcal/mol